**Computed geometry (isolated molecules, Å, at the energy minimum)**

**C=C[C@H](N/C=C/C(C)(C)C)C1CC1, C12H21N**

34
C=C[C@H](N/C=C/C(C)(C)C)C1CC1 C12H21N
C -1.534 -1.152 2.290
C -0.436 -0.400 2.315
C -0.286 0.894 1.564
N 0.999 0.968 0.889
C 1.186 0.307 -0.326
C 0.402 -0.641 -0.853
C 0.673 -1.384 -2.138
C 1.912 -0.875 -2.865
C -0.543 -1.228 -3.057
C 0.858 -2.871 -1.817
C -0.383 2.057 2.521
C -0.775 3.405 1.979
C -1.729 2.623 2.844
H -2.378 -0.889 1.665
H -1.618 -2.050 2.885
H 0.411 -0.679 2.932
H -1.110 0.976 0.838
H 1.359 1.909 0.873
H 2.093 0.613 -0.831
H -0.489 -0.954 -0.322
H 2.052 -1.435 -3.790
H 2.811 -1.003 -2.260
H 1.817 0.181 -3.123
H -1.447 -1.586 -2.563
H -0.694 -0.181 -3.323
H -0.408 -1.803 -3.975
H -0.016 -3.264 -1.296
H 0.996 -3.449 -2.733
H 1.727 -3.020 -1.177
H 0.347 2.044 3.320
H -0.998 3.465 0.923
H -0.311 4.283 2.400
H -1.906 2.972 3.849
H -2.583 2.169 2.363

Rotational constants (GHz): 1.412, 0.369, 0.336

**C=C[C@H](N/C=C\C(C)(C)C)N(C)C, C11H22N2**

35
C=C[C@H](N/C=C\C(C)(C)C)N(C)C C11H22N2
C -1.879 0.681 -2.936
C -1.937 1.624 -1.998
C -0.947 1.797 -0.876
N -0.112 0.623 -0.738
C 1.187 0.713 -0.272
C 1.971 -0.267 0.206
C 1.614 -1.724 0.412
C 2.847 -2.447 0.954
C 0.483 -1.878 1.435
C 1.213 -2.389 -0.910
N -1.664 2.241 0.319
C -0.762 2.679 1.370
C -2.586 1.241 0.830
H -1.085 -0.052 -2.948
H -2.622 0.636 -3.719
H -2.732 2.360 -2.008
H -0.273 2.619 -1.135
H -0.604 -0.236 -0.565
H 1.601 1.710 -0.365
H 2.980 0.030 0.461
H 3.677 -2.372 0.250
H 2.633 -3.504 1.120
H 3.165 -2.010 1.901
H 0.256 -2.934 1.596
H 0.771 -1.439 2.390
H -0.437 -1.389 1.114
H 2.028 -2.320 -1.631
H 0.338 -1.920 -1.360
H 0.982 -3.444 -0.750
H -1.346 3.116 2.178
H -0.157 1.861 1.784
H -0.090 3.443 0.981
H -3.178 1.680 1.630
H -2.073 0.358 1.241
H -3.261 0.914 0.041

Rotational constants (GHz): 1.177, 0.454, 0.396

**C=C[C@H](N/C=C/C(C)(C)C)[S@@](C)=O, C10H19NOS**

32
C=C[C@H](N/C=C/C(C)(C)C)[S@@](C)=O C10H19NOS
C 2.948 0.888 1.048
C 2.003 1.225 0.170
C 0.682 1.796 0.569
N -0.366 1.593 -0.390
C -0.966 0.329 -0.451
C -0.501 -0.801 0.093
C -1.124 -2.167 -0.053
C -2.417 -2.139 -0.860
C -0.119 -3.090 -0.748
C -1.418 -2.720 1.345
S 0.835 3.626 0.780
C 1.540 4.013 -0.827
O -0.563 4.134 0.734
H 2.780 0.970 2.114
H 3.908 0.515 0.721
H 2.170 1.131 -0.896
H 0.408 1.455 1.578
H -1.046 2.345 -0.320
H -1.873 0.329 -1.041
H 0.417 -0.778 0.672
H -2.246 -1.776 -1.874
H -3.167 -1.503 -0.387
H -2.829 -3.147 -0.930
H -0.514 -4.105 -0.819
H 0.819 -3.130 -0.191
H 0.100 -2.733 -1.754
H -2.150 -2.098 1.860
H -0.510 -2.745 1.949
H -1.810 -3.736 1.281
H 1.512 5.097 -0.897
H 0.927 3.562 -1.603
H 2.568 3.661 -0.873

Rotational constants (GHz): 1.307, 0.321, 0.291

**C=C[C@H](N/C=C\C(C)(C)C)[S@](C)=O, C10H19NOS**

32
C=C[C@H](N/C=C\C(C)(C)C)[S@](C)=O C10H19NOS
C 0.618 -3.841 -0.661
C 0.030 -2.679 -0.939
C 0.776 -1.485 -1.450
N 0.618 -0.288 -0.658
C 1.032 -0.345 0.674
C 0.542 0.355 1.706
C -0.626 1.320 1.706
C -0.380 2.487 0.743
C -0.773 1.886 3.118
C -1.934 0.610 1.336
S 0.107 -1.070 -3.113
C 1.367 0.128 -3.558
O -1.133 -0.296 -2.829
H 1.682 -3.977 -0.802
H 0.054 -4.681 -0.285
H -1.035 -2.542 -0.786
H 1.834 -1.725 -1.582
H -0.297 0.118 -0.814
H 1.878 -1.001 0.837
H 1.056 0.213 2.648
H 0.535 3.016 1.010
H -0.284 2.157 -0.291
H -1.211 3.193 0.791
H 0.135 2.410 3.420
H -1.605 2.590 3.165
H -0.961 1.088 3.837
H -2.121 -0.222 2.016
H -1.927 0.216 0.320
H -2.770 1.307 1.408
H 1.028 0.596 -4.479
H 2.306 -0.397 -3.729
H 1.458 0.858 -2.758

Rotational constants (GHz): 1.040, 0.399, 0.344

**C=C[C@H](N/C=C\C(C)(C)C)[N+](=O)[O-], C9H16N2O2**

29
C=C[C@H](N/C=C\C(C)(C)C)[N+](=O)[O-] C9H16N2O2
C -3.097 0.287 3.480
C -1.967 0.160 2.792
C -1.799 0.695 1.407
N -1.137 -0.212 0.554
C -1.039 0.166 -0.797
C -0.026 0.004 -1.656
C 1.367 -0.555 -1.504
C 1.735 -0.997 -0.089
C 2.352 0.535 -1.942
C 1.502 -1.755 -2.448
N -0.988 2.017 1.548
O 0.224 1.909 1.645
O -1.617 3.060 1.572
H -3.187 -0.102 4.482
H -3.959 0.784 3.056
H -1.100 -0.328 3.220
H -2.740 1.031 0.980
H -0.280 -0.558 0.953
H -1.954 0.617 -1.163
H -0.247 0.337 -2.664
H 2.765 -1.356 -0.081
H 1.106 -1.823 0.250
H 1.672 -0.168 0.617
H 2.289 1.398 -1.279
H 2.136 0.868 -2.957
H 3.374 0.154 -1.919
H 1.280 -1.466 -3.475
H 2.519 -2.149 -2.418
H 0.814 -2.552 -2.163

Rotational constants (GHz): 1.494, 0.412, 0.379

**C=C[C@H](N/C=C/C(C)(C)C)c1ccc(OC)cc1, C16H23NO**

41
C=C[C@H](N/C=C/C(C)(C)C)c1ccc(OC)cc1 C16H23NO
C -1.896 -0.096 2.226
C -1.146 -0.940 1.524
C -0.449 -0.606 0.230
N -0.569 0.800 -0.125
C 0.317 1.728 0.421
C 1.073 1.559 1.512
C 1.982 2.597 2.120
C 2.014 3.895 1.321
C 3.401 2.024 2.195
C 1.498 2.898 3.543
C -0.986 -1.447 -0.907
C -0.125 -2.078 -1.793
C -0.604 -2.816 -2.876
C -1.977 -2.916 -3.076
O -2.557 -3.603 -4.096
C -1.690 -4.257 -5.001
C -2.856 -2.285 -2.193
C -2.364 -1.564 -1.121
H -2.375 -0.409 3.143
H -2.035 0.924 1.896
H -1.004 -1.960 1.865
H 0.615 -0.856 0.354
H -0.724 0.935 -1.111
H 0.323 2.669 -0.114
H 1.024 0.620 2.052
H 2.686 4.607 1.802
H 2.374 3.726 0.306
H 1.025 4.353 1.266
H 4.074 2.726 2.692
H 3.410 1.090 2.758
H 3.787 1.822 1.196
H 2.170 3.601 4.038
H 0.497 3.328 3.526
H 1.463 1.985 4.140
H 0.945 -1.996 -1.644
H 0.095 -3.296 -3.542
H -1.040 -3.544 -5.511
H -1.077 -5.003 -4.491
H -2.329 -4.748 -5.727
H -3.919 -2.379 -2.366
H -3.048 -1.086 -0.433

Rotational constants (GHz): 1.068, 0.150, 0.141